Geometry (calculated, isolated molecules, Å, at the energy minimum)

**CP(C)ONc1nc(NO)nc2c1CCNC2, C9H16N5O2P**

Rotational constants (GHz): 0.614, 0.270, 0.196

33
CP(C)ONc1nc(NO)nc2c1CCNC2
H 4.3049 -1.7354 0.0050
N -0.7945 1.0307 3.3321
O -1.2389 -1.2370 -1.2652
C -1.3451 1.5909 2.1039
C -2.3752 0.8553 -2.6296
H 4.1496 -0.6482 2.4022
O 4.8040 -1.0088 1.7776
H -1.9071 -0.1680 0.9929
H -2.3949 1.8335 2.2631
H -1.4401 1.1815 -0.0161
N 4.1247 -0.9019 0.5452
H -1.2876 -2.4786 -3.9335
H -0.6408 -0.8253 -4.1227
C 0.2101 0.1226 0.8238
H 0.9921 0.1837 4.0100
H -2.9296 1.0871 -3.5405
N 2.0311 -0.8514 -0.4146
H 0.5664 -1.2978 -2.0900
C 2.7808 -0.6193 0.6670
C 0.6378 0.8276 3.2061
C 1.0844 0.2399 1.8924
H -0.8191 2.5295 1.9126
H -1.3567 1.2295 -2.7256
H -2.8761 1.3479 -1.7988
H -2.2234 -1.2543 -4.7867
C -1.5394 -1.4191 -3.9537
N 0.0470 -0.6442 -1.5127
C 0.7644 -0.4736 -0.3241
H 1.1467 1.7877 3.3299
H -1.2457 0.1452 3.5264
C -1.1959 0.6559 0.9084
N 2.3763 -0.1275 1.8280
P -2.4102 -0.9580 -2.4128

**CP(C)Oc1ccc(O)c(S(N)(=O)=O)c1NC(=O)n1cnnn1, C10H13N6O5PS**

Rotational constants (GHz): 0.270, 0.215, 0.132

36
CP(C)Oc1ccc(O)c(S(N)(=O)=O)c1NC(=O)n1cnnn1
H 0.3092 3.2056 -3.5159
H -2.4917 3.1546 -3.0191
H 1.5430 -2.4474 2.3134
O -0.7028 0.1879 -1.9042
S -0.1145 -1.2068 3.0702
H 0.6209 1.3124 0.2156
C -2.3663 2.0931 -2.8022
H -2.3552 1.5300 -3.7353
H -2.3031 -2.4030 3.2058
H -3.2086 1.7742 -2.1897
C -2.7995 -1.9785 0.1438
O -1.1157 -1.4752 4.0647
H 1.3982 1.9968 -2.8296
N 2.9419 0.7975 0.4899
C 1.9162 -0.1867 0.6088
P -0.8120 1.8633 -1.8769
O 2.2238 -1.3367 0.8318
H 0.1978 1.5132 -4.0553
N 3.8571 2.6522 0.0685
N 0.6962 0.3269 0.4379
N 4.8541 1.7956 0.4470
C -1.1751 -0.4842 -0.8063
C 4.2645 0.6566 0.6992
H 0.3488 -3.3734 3.0946
O 0.7035 -0.0516 3.1717
C -0.4790 -0.4610 0.4001
N 2.7148 2.0695 0.0910
O -2.6740 -2.6962 2.3548
C -0.9613 -1.1877 1.5087
N 0.8601 -2.5020 3.0642
C -2.1342 -1.9515 1.3704
C -2.3302 -1.2499 -0.9283
H -3.6959 -2.5760 0.0699
H 4.7212 -0.2593 1.0232
C 0.3897 2.1644 -3.2027
H -2.8419 -1.2662 -1.8797

**CP(C)Oc1cccnc1, C7H10NOP**

Rotational constants (GHz): 3.027, 0.632, 0.565

20
CP(C)Oc1cccnc1
C 2.0336 0.3766 -1.0077
C 0.8874 -0.1107 -0.3759
P -1.0797 0.3472 1.3427
N 2.8818 -0.3932 -1.6805
H -1.3708 2.7639 1.3640
H 2.2515 1.4355 -0.9534
H -0.3732 2.1949 2.7224
H -0.2665 -1.8865 0.0242
C 2.6129 -1.7023 -1.7455
H 1.3245 -3.3383 -1.2354
H -2.1251 1.9703 2.7677
H -3.4411 0.3168 0.8446
O 0.1032 0.8094 0.2557
H -2.5642 1.3284 -0.3298
C -2.5370 0.3996 0.2399
C 0.6088 -1.4680 -0.4520
C 1.4995 -2.2756 -1.1515
C -1.2513 1.9843 2.1156
H -2.5130 -0.4439 -0.4488
H 3.3187 -2.3082 -2.2965

**CP(C)Oc1cnnn1Cc1nnsn1, C6H9N6OPS**

Rotational constants (GHz): 0.600, 0.457, 0.313

24
CP(C)Oc1cnnn1Cc1nnsn1
H -3.5466 0.9532 -0.4529
C -2.6618 1.3710 -0.9284
C 0.7463 -2.2630 0.3030
H 1.3918 -3.0781 0.6241
C -0.0137 0.1435 2.8261
H -0.2015 -2.6681 -0.0440
H 0.0649 1.4681 -1.6594
N 0.9015 -1.6493 -2.0977
P -1.3665 1.6502 0.3143
H -0.4332 0.9986 3.3207
N 0.8785 -0.6908 3.4324
H -0.1473 3.1522 -1.1222
H -2.3142 0.6990 -1.7128
C -0.2279 -0.3323 1.5567
N 2.4040 -0.6916 -0.6542
N 0.5485 -1.4297 1.4586
H 0.9449 2.0870 -0.2355
C 0.0075 2.1246 -0.7901
S 2.7567 -0.1162 -2.1191
C 1.3802 -1.5042 -0.8243
O -0.9817 0.0142 0.4982
H -2.9294 2.3325 -1.3676
N 1.5774 -0.9324 -2.9399
N 1.2216 -1.6383 2.6140

**CP(C)S/C(=N\c1nnno1)[C@H]1CCCOC1, C9H15N4O2PS**

Rotational constants (GHz): 0.585, 0.291, 0.228

32
CP(C)S/C(=N\c1nnno1)[C@H]1CCCOC1
H 0.3409 -3.9266 -0.4643
P -0.5913 2.0088 -1.7295
C 0.5186 -3.0247 0.1230
O 1.5030 -2.2292 2.1844
H -1.3340 -2.0238 -0.4303
H 0.6252 -0.7102 3.1565
H -2.1487 3.7653 -1.0026
H -2.9228 1.8183 -2.5195
H -1.8570 0.5890 -3.2380
C -0.8040 -2.3513 0.4640
N 1.1743 0.2958 0.6318
C -1.9302 1.6285 -2.9264
C 1.2483 -3.3817 1.4050
N 2.4155 3.3803 -0.2543
H -1.5516 -0.8744 1.8321
H 1.1481 -2.3573 -0.4675
H 0.6505 -4.0980 1.9867
H -0.2704 -2.2426 3.2244
C 1.7187 1.4303 0.1172
H -1.4494 -3.0684 0.9780
H -0.4941 4.0132 -0.3879
C -0.5824 -1.1600 1.4132
H -0.8713 4.3682 -2.0816
H 2.2189 -3.8276 1.2037
O 2.6743 1.3132 -0.7920
H -1.7795 2.2637 -3.8002
N 3.0892 2.6556 -1.0185
C -0.0747 0.0438 0.6550
C 0.3187 -1.5782 2.5771
N 1.5281 2.6642 0.5057
S -1.4223 0.9122 -0.1009
C -1.0883 3.7038 -1.2443

**CP(C)S[C@]1(Cl)C[C@@H]1NCC(=O)c1ccc(C(=O)O)nn1, C12H15ClN3O3PS**

Rotational constants (GHz): 0.446, 0.089, 0.086

36
CP(C)S[C@]1(Cl)C[C@@H]1NCC(=O)c1ccc(C(=O)O)nn1
Cl -0.9272 -4.1677 0.5354
C -2.5878 -0.2289 3.8586
H 0.4937 2.1687 -5.7609
C 1.3258 -2.5316 0.8108
H -3.1079 0.2793 3.0463
H 2.0033 -0.8941 -1.4066
C 1.4442 -0.5533 -0.5338
O 0.8582 5.0812 -5.2102
C 1.6161 0.9325 -0.3826
C -0.1176 -2.7631 1.2469
C 1.3443 3.9117 -2.6442
H 1.6897 -0.6482 1.4742
H 1.7891 3.6197 -0.5444
O 1.8764 1.4562 0.6782
C 1.0316 -3.0729 2.1721
H 0.3829 -0.7192 -0.7756
C -3.6519 -2.5834 2.8001
N 1.1132 1.1527 -2.7285
P -2.0437 -1.9179 3.3837
C 1.4139 1.7902 -1.6002
H 1.2394 -4.1139 2.3661
H 1.6694 -3.2424 0.0698
H -3.2680 -0.3211 4.7057
H -1.7288 0.3639 4.1657
H 1.1539 -2.4058 3.0141
O 0.4878 3.0754 -6.1139
H -4.2784 -2.7878 3.6700
C 1.0268 3.1884 -3.7937
C 1.5424 3.1797 -1.4988
N 0.9158 1.8653 -3.8303
C 0.7848 3.8887 -5.1035
S -1.1475 -1.3548 1.5450
H -3.4776 -3.5188 2.2717
N 1.8769 -1.2299 0.6676
H 1.4207 4.9873 -2.6928
H -4.1639 -1.8862 2.1379